## Conformers (computed, gas phase, atoms numbered as in the SMILES, hydrogens last, from a machine-learned potential, ±0.004 eV)

### C1C[C@H]2CCSCO[C@@]23CCCN[C@H]3C1

conformer: shape | relative energy (eV)
- 1: C4 on C3 equatorial; O8 on C9 equatorial; C10 on C9 axial; N13 on C14 equatorial; O8 on C9 axial; C3 on C9 equatorial; C15 on C14 axial | 0.000
- 2: C4 on C3 equatorial; O8 on C9 equatorial; C10 on C9 axial; N13 on C14 equatorial; O8 on C9 axial; C3 on C9 equatorial; C15 on C14 axial | 0.066
- 3: differs in other angles | 0.301
- 4: differs in other angles | 0.333

### C1C[C@H]2CCSCS[C@H]2C1

conformer: shape; relative energy (eV)
- 1: differs in other angles; 0.000
- 2: differs in other angles; 0.124
- 3: differs in other angles; 0.314